Conformers of Br/C=C\C1CCC1, computed (isolated molecules, atoms numbered as in the SMILES, hydrogens last, ±0.4 kJ/mol)

conformer: shape, relative energy (kJ/mol)
1: C2-C3-C4-C5 -129°, 0.00
2: C2-C3-C4-C5 -179°, 6.92
3: C2-C3-C4-C5 -55°, 10.86